Bond lengths and angles, computed (isolated molecules, atoms numbered as in the SMILES, hydrogens last)

CN(C)C(C)(C)[C@H]1CCC[C@H]2CCC[C@@H]21:

| bond | length (Å) |
| --- | --- |
| C1-N2 | 1.454 |
| N2-C3 | 1.453 |
| N2-C4 | 1.486 |
| C4-C5 | 1.536 |
| C4-C6 | 1.529 |
| C4-C7 | 1.555 |
| C7-C8 | 1.539 |
| C8-C9 | 1.528 |
| C9-C10 | 1.524 |
| C10-C11 | 1.514 |
| C11-C12 | 1.524 |
| C12-C13 | 1.545 |
| C13-C14 | 1.547 |
| C14-C15 | 1.531 |
| C15-C7 | 1.531 |
| C15-C11 | 1.532 |

| angle | value (degrees) |
| --- | --- |
| C1-N2-C3 | 108.1 |
| C1-N2-C4 | 114.2 |
| C3-N2-C4 | 115.0 |
| N2-C4-C5 | 111.1 |
| N2-C4-C6 | 109.1 |
| N2-C4-C7 | 108.3 |
| C5-C4-C6 | 108.1 |
| C5-C4-C7 | 110.8 |
| C6-C4-C7 | 109.5 |
| C4-C7-C8 | 112.7 |
| C4-C7-C15 | 115.0 |
| C8-C7-C15 | 108.0 |
| C7-C8-C9 | 112.8 |
| C8-C9-C10 | 112.0 |

CN(C)C(C)(C)[C@H]1CCC[C@@H]2CCC[C@H]21:

| bond | length (Å) |
| --- | --- |
| C1-N2 | 1.453 |
| N2-C3 | 1.455 |
| N2-C4 | 1.488 |
| C4-C5 | 1.538 |
| C4-C6 | 1.527 |
| C4-C7 | 1.565 |
| C7-C8 | 1.544 |
| C8-C9 | 1.527 |
| C9-C10 | 1.525 |
| C10-C11 | 1.516 |
| C11-C12 | 1.533 |
| C12-C13 | 1.551 |
| C13-C14 | 1.540 |
| C14-C15 | 1.529 |
| C15-C7 | 1.544 |
| C15-C11 | 1.534 |

| angle | value (degrees) |
| --- | --- |
| C1-N2-C3 | 108.5 |
| C1-N2-C4 | 115.3 |
| C3-N2-C4 | 113.8 |
| N2-C4-C5 | 110.7 |
| N2-C4-C6 | 108.2 |
| N2-C4-C7 | 107.8 |
| C5-C4-C6 | 107.8 |
| C5-C4-C7 | 109.0 |
| C6-C4-C7 | 113.3 |
| C4-C7-C8 | 115.3 |
| C4-C7-C15 | 119.4 |
| C8-C7-C15 | 106.6 |
| C7-C8-C9 | 115.5 |
| C8-C9-C10 | 111.3 |

CN(C)C(C)(C)[C@H]1CCC[C@@H]2CCC[C@@H]21:

| bond | length (Å) |
| --- | --- |
| C1-N2 | 1.454 |
| N2-C3 | 1.453 |
| N2-C4 | 1.485 |
| C4-C5 | 1.538 |
| C4-C6 | 1.527 |
| C4-C7 | 1.562 |
| C7-C8 | 1.540 |
| C8-C9 | 1.525 |
| C9-C10 | 1.521 |
| C10-C11 | 1.524 |
| C11-C12 | 1.529 |
| C12-C13 | 1.541 |
| C13-C14 | 1.544 |
| C14-C15 | 1.542 |
| C15-C7 | 1.542 |
| C15-C11 | 1.540 |

| angle | value (degrees) |
| --- | --- |
| C1-N2-C3 | 108.7 |
| C1-N2-C4 | 114.2 |
| C3-N2-C4 | 115.2 |
| N2-C4-C5 | 111.5 |
| N2-C4-C6 | 108.5 |
| N2-C4-C7 | 108.4 |
| C5-C4-C6 | 107.9 |
| C5-C4-C7 | 108.5 |
| C6-C4-C7 | 112.1 |
| C4-C7-C8 | 115.1 |
| C4-C7-C15 | 114.3 |
| C8-C7-C15 | 111.4 |
| C7-C8-C9 | 115.3 |
| C8-C9-C10 | 110.4 |

CN(C)C(C)(C)[C@H]1CN[C@@](C#N)(/N=C\c2cccs2)[C@H]1CO:

| bond | length (Å) |
| --- | --- |
| C1-N2 | 1.461 |
| N2-C3 | 1.465 |
| N2-C4 | 1.501 |
| C4-C5 | 1.532 |
| C4-C6 | 1.535 |
| C4-C7 | 1.547 |
| C7-C8 | 1.548 |
| C8-N9 | 1.480 |
| N9-C10 | 1.469 |
| C10-C11 | 1.490 |
| C11#N12 | 1.157 |
| C10-N13 | 1.447 |
| N13=C14 | 1.280 |
| C14-C15 | 1.459 |
| C15:C16 | 1.377 |
| C16:C17 | 1.414 |
| C17:C18 | 1.370 |
| C18:S19 | 1.702 |
| C10-C20 | 1.555 |
| C20-C21 | 1.529 |
| C21-O22 | 1.416 |
| C20-C7 | 1.543 |
| S19:C15 | 1.728 |

| angle | value (degrees) |
| --- | --- |
| C1-N2-C3 | 106.9 |
| C1-N2-C4 | 115.4 |
| C3-N2-C4 | 114.8 |
| N2-C4-C5 | 111.6 |
| N2-C4-C6 | 111.9 |
| N2-C4-C7 | 111.3 |
| C5-C4-C6 | 106.2 |
| C5-C4-C7 | 107.0 |
| C6-C4-C7 | 108.6 |
| C4-C7-C8 | 118.1 |
| C4-C7-C20 | 118.9 |
| C8-C7-C20 | 103.2 |
| C7-C8-N9 | 107.2 |
| C8-N9-C10 | 106.7 |

CN(C)[C@](C)(CSCNO)N1CC[C@H]2CS[C@@H](CO)CC[C@@]21C#N:

| bond | length (Å) |
| --- | --- |
| C1-N2 | 1.455 |
| N2-C3 | 1.459 |
| N2-C4 | 1.480 |
| C4-C5 | 1.532 |
| C4-C6 | 1.551 |
| C6-S7 | 1.815 |
| S7-C8 | 1.794 |
| C8-N9 | 1.457 |
| N9-O10 | 1.445 |
| C4-N11 | 1.484 |
| N11-C12 | 1.477 |
| C12-C13 | 1.535 |
| C13-C14 | 1.528 |
| C14-C15 | 1.523 |
| C15-S16 | 1.806 |
| S16-C17 | 1.828 |
| C17-C18 | 1.526 |
| C18-O19 | 1.413 |
| C17-C20 | 1.525 |
| C20-C21 | 1.532 |
| C21-C22 | 1.528 |
| C22-C23 | 1.490 |
| C23#N24 | 1.158 |
| C22-N11 | 1.471 |
| C22-C14 | 1.547 |

| angle | value (degrees) |
| --- | --- |
| C1-N2-C3 | 108.4 |
| C1-N2-C4 | 117.7 |
| C3-N2-C4 | 113.8 |
| N2-C4-C5 | 112.0 |
| N2-C4-C6 | 109.0 |
| N2-C4-N11 | 109.3 |
| C5-C4-C6 | 105.8 |
| C5-C4-N11 | 110.5 |
| C6-C4-N11 | 110.2 |
| C4-C6-S7 | 116.6 |
| C6-S7-C8 | 102.2 |
| S7-C8-N9 | 110.0 |
| C8-N9-O10 | 106.4 |
| C4-N11-C12 | 118.8 |

CN(C)[C@](C)(Cl)[P@@](C)c1c[nH]c(C#C[C@H]2NCC[C@H](NO)N2)n1:

| bond | length (Å) |
| --- | --- |
| C1-N2 | 1.457 |
| N2-C3 | 1.457 |
| N2-C4 | 1.408 |
| C4-C5 | 1.514 |
| C4-Cl6 | 1.924 |
| C4-P7 | 1.888 |
| P7-C8 | 1.830 |
| P7-C9 | 1.813 |
| C9:C10 | 1.374 |
| C10:N11 | 1.366 |
| N11:C12 | 1.366 |
| C12-C13 | 1.419 |
| C13#C14 | 1.209 |
| C14-C15 | 1.478 |
| C15-N16 | 1.463 |
| N16-C17 | 1.465 |
| C17-C18 | 1.522 |
| C18-C19 | 1.519 |
| C19-N20 | 1.457 |
| N20-O21 | 1.435 |
| C19-N22 | 1.460 |
| C12:N23 | 1.317 |
| N23:C9 | 1.383 |
| N22-C15 | 1.454 |

| angle | value (degrees) |
| --- | --- |
| C1-N2-C3 | 110.0 |
| C1-N2-C4 | 116.3 |
| C3-N2-C4 | 116.2 |
| N2-C4-C5 | 113.3 |
| N2-C4-Cl6 | 110.9 |
| N2-C4-P7 | 110.4 |
| C5-C4-Cl6 | 104.2 |
| C5-C4-P7 | 115.3 |
| Cl6-C4-P7 | 101.9 |
| C4-P7-C8 | 101.7 |
| C4-P7-C9 | 99.1 |
| C8-P7-C9 | 99.6 |
| P7-C9-C10 | 124.8 |
| P7-C9-N23 | 125.6 |